## Calculated enthalpies of isomers (isolated molecules, 298.15 K, ±0.2 kcal/mol)

### C13H16O

{"isomer": "C=C[C@@H](Cc1ccccc1)O/C=C\\C", "relative_enthalpy_kcal_per_mol": 0.0}
{"isomer": "C=C[C@@H](Cc1ccccc1)O/C=C/C", "relative_enthalpy_kcal_per_mol": 0.4}

### C15H24N2O3

{"isomer": "CN(c1ccc(C(C)(C)C)cc1O)[C@@H](/C=N/O)CCO", "relative_enthalpy_kcal_per_mol": 0.0}
{"isomer": "CN(c1ccc(C(C)(C)C)cc1O)[C@@H](/C=N\\O)CCO", "relative_enthalpy_kcal_per_mol": 0.5}

### C13H14O3

{"isomer": "O=C(/C=C/[C@@H](O)[C@@H]1CO1)Cc1ccccc1", "relative_enthalpy_kcal_per_mol": 0.0}
{"isomer": "O=C(/C=C\\[C@@H](O)[C@@H]1CO1)Cc1ccccc1", "relative_enthalpy_kcal_per_mol": 0.7}
{"isomer": "O=C(/C=C/[C@@H](O)[C@H]1CO1)Cc1ccccc1", "relative_enthalpy_kcal_per_mol": 0.8}
{"isomer": "O=C(/C=C\\[C@@H](O)[C@H]1CO1)Cc1ccccc1", "relative_enthalpy_kcal_per_mol": 1.3}

### C9H16BrFN10O

{"isomer": "NNc1nnc([C@@H](CCCn2nnnc2F)[C@](N)(Br)CO)[nH]1", "relative_enthalpy_kcal_per_mol": 0.0}
{"isomer": "NNc1nnc([C@@H](CCCn2nnnc2F)[C@@](N)(Br)CO)[nH]1", "relative_enthalpy_kcal_per_mol": 1.0}

### C9H10O

{"isomer": "C#CC/C=C/[C@@H]1C[C@H]1C=O", "relative_enthalpy_kcal_per_mol": 0.0}
{"isomer": "C#CC/C=C/[C@@H]1C[C@@H]1C=O", "relative_enthalpy_kcal_per_mol": 1.8}
{"isomer": "C#CC/C=C\\[C@@H]1C[C@H]1C=O", "relative_enthalpy_kcal_per_mol": 2.0}
{"isomer": "C#CC/C=C\\[C@@H]1C[C@@H]1C=O", "relative_enthalpy_kcal_per_mol": 3.4}

### C7H12FNO3

{"isomer": "CO[C@@H]1C[C@@H](C(=O)O)NC[C@H]1F", "relative_enthalpy_kcal_per_mol": 0.0}
{"isomer": "CO[C@@H]1C[C@@H](C(=O)O)NC[C@@H]1F", "relative_enthalpy_kcal_per_mol": 0.5}
{"isomer": "CO[C@@H]1C[C@H](C(=O)O)NC[C@H]1F", "relative_enthalpy_kcal_per_mol": 1.0}
{"isomer": "CO[C@@H]1C[C@H](C(=O)O)NC[C@@H]1F", "relative_enthalpy_kcal_per_mol": 1.2}